Conformers of N#Cc1ccc([C@@H]2CN2c2ccc(Cl)cc2)cc1, calculated (isolated molecules, atoms numbered as in the SMILES, hydrogens last, ±0.4 kJ/mol)

conformer	shape	relative energy (kJ/mol)
1	C5-C6-C7-C8 54°; C8-N9-C10-C11 131°	0.0
2	C5-C6-C7-C8 22°; C8-N9-C10-C11 47°	8.5
3	C5-C6-C7-C8 49°; C8-N9-C10-C11 24°	13.0